Computed conformers (isolated molecules, atoms numbered as in the SMILES, hydrogens last, from a machine-learned potential, ±0.1 kcal/mol)

CO[C@H]1CCC[C@H](C(N)=O)C1:

conformer	shape	ΔE (kcal/mol)
1	C1-O2-C3-C4 67°; C6-C7-C8-N9 123°; C7-C8-N9-H23 176°; O2 on C3 axial; C8 on C7 equatorial	0.00
2	C1-O2-C3-C4 171°; C6-C7-C8-N9 114°; C7-C8-N9-H23 -4°; O2 on C3 axial; C8 on C7 equatorial	0.27
3	C1-O2-C3-C4 161°; C6-C7-C8-N9 -175°; C7-C8-N9-H23 -15°; O2 on C3 equatorial; C8 on C7 axial	1.88
4	C1-O2-C3-C4 70°; C6-C7-C8-N9 -65°; C7-C8-N9-H23 13°; O2 on C3 axial; C8 on C7 equatorial	2.40

CO[C@H]1CCC[C@@H](C(N)=O)C1:

conformer	shape	ΔE (kcal/mol)
1	C1-O2-C3-C4 71°; C6-C7-C8-N9 -127°; C7-C8-N9-H23 -8°; O2 on C3 equatorial; C8 on C7 equatorial	0.00
2	C1-O2-C3-C4 162°; C6-C7-C8-N9 61°; C7-C8-N9-H23 176°; O2 on C3 equatorial; C8 on C7 equatorial	0.97
3	C1-O2-C3-C4 -67°; C6-C7-C8-N9 -118°; C7-C8-N9-H23 -4°; O2 on C3 equatorial; C8 on C7 equatorial	1.65
4	C1-O2-C3-C4 -63°; C6-C7-C8-N9 64°; C7-C8-N9-H23 -3°; O2 on C3 equatorial; C8 on C7 equatorial	3.40

N[C@H](CCO)C(=O)NCc1ccco1:

conformer	shape	ΔE (kcal/mol)
1	H15-N1-C2-C3 42°; N1-C2-C3-C4 164°; C2-C3-C4-O5 86°; C3-C4-O5-H22 -53°; N1-C2-C6-O7 167°; hydrogen bond O5-H···O7 1.79 Å; hydrogen bond N8-H···N1 2.10 Å	0.00
2	H15-N1-C2-C3 79°; N1-C2-C3-C4 62°; C2-C3-C4-O5 -70°; C3-C4-O5-H22 44°; N1-C2-C6-O7 29°; hydrogen bond O5-H···N1 1.98 Å	0.46
3	H15-N1-C2-C3 -167°; N1-C2-C3-C4 63°; C2-C3-C4-O5 -69°; C3-C4-O5-H22 43°; N1-C2-C6-O7 34°; hydrogen bond O5-H···N1 1.98 Å	1.12
4	H15-N1-C2-C3 35°; N1-C2-C3-C4 -70°; C2-C3-C4-O5 63°; C3-C4-O5-H22 -175°; N1-C2-C6-O7 170°; hydrogen bond N1-H···O5 2.11 Å	1.22
5	H15-N1-C2-C3 -87°; N1-C2-C3-C4 -58°; C2-C3-C4-O5 72°; C3-C4-O5-H22 -48°; N1-C2-C6-O7 -20°; hydrogen bond N1-H···O7 2.12 Å; hydrogen bond O5-H···N1 1.99 Å	2.53

COC[C@H](O)[C@H](O)CC1CC1:

conformer	shape	ΔE (kcal/mol)
1	C1-O2-C3-C4 -175°; O2-C3-C4-O5 73°; C3-C4-O5-H18 -88°; C3-C4-C6-O7 72°; C4-C6-O7-H20 -57°; hydrogen bond O5-H···O7 2.18 Å; hydrogen bond O7-H···O2 1.94 Å	0.00
2	C1-O2-C3-C4 -78°; O2-C3-C4-O5 -46°; C3-C4-O5-H18 30°; C3-C4-C6-O7 62°; C4-C6-O7-H20 50°; hydrogen bond O5-H···O2 2.11 Å; hydrogen bond O7-H···O5 2.25 Å	0.38
3	C1-O2-C3-C4 -102°; O2-C3-C4-O5 70°; C3-C4-O5-H18 -98°; C3-C4-C6-O7 74°; C4-C6-O7-H20 -58°; hydrogen bond O5-H···O7 2.10 Å; hydrogen bond O7-H···O2 2.01 Å	0.87
4	C1-O2-C3-C4 -177°; O2-C3-C4-O5 55°; C3-C4-O5-H18 -41°; C3-C4-C6-O7 -57°; C4-C6-O7-H20 178°; hydrogen bond O5-H···O2 2.18 Å	0.97
5	C1-O2-C3-C4 -177°; O2-C3-C4-O5 55°; C3-C4-O5-H18 -40°; C3-C4-C6-O7 -60°; C4-C6-O7-H20 -179°; hydrogen bond O5-H···O2 2.17 Å	1.10

O=C(O)C[C@H](C(=O)O)c1ccncc1:

conformer	shape	ΔE (kcal/mol)
1	O1-C2-O3-H15 1°; O1-C2-C4-C5 -6°; C2-C4-C5-C6 -63°; C4-C5-C6-O7 -27°; C5-C6-O8-H19 178°	0.00
2	O1-C2-O3-H15 1°; O1-C2-C4-C5 19°; C2-C4-C5-C6 -168°; C4-C5-C6-O7 -22°; C5-C6-O8-H19 177°	0.69
3	O1-C2-O3-H15 0°; O1-C2-C4-C5 -5°; C2-C4-C5-C6 -58°; C4-C5-C6-O7 151°; C5-C6-O8-H19 -179°	1.89
4	O1-C2-O3-H15 0°; O1-C2-C4-C5 -14°; C2-C4-C5-C6 56°; C4-C5-C6-O7 -144°; C5-C6-O8-H19 178°	2.43
5	O1-C2-O3-H15 -1°; O1-C2-C4-C5 -12°; C2-C4-C5-C6 61°; C4-C5-C6-O7 35°; C5-C6-O8-H19 -177°	2.62

CS[C@](CCO)([C@H](O)C(=O)O)[C@]1(Cl)CC[C@H](Cl)C1:

conformer	shape	ΔE (kcal/mol)
1	C1-S2-C3-C4 -29°; S2-C3-C4-C5 -62°; C3-C4-C5-O6 160°; C4-C5-O6-H26 172°; S2-C3-C7-O8 -48°; hydrogen bond O8-H···O10 2.02 Å	0.00
2	C1-S2-C3-C4 53°; S2-C3-C4-C5 62°; C3-C4-C5-O6 -66°; C4-C5-O6-H26 69°; S2-C3-C7-O8 -44°; hydrogen bond O11-H···O8 1.87 Å	0.82
3	C1-S2-C3-C4 53°; S2-C3-C4-C5 60°; C3-C4-C5-O6 -161°; C4-C5-O6-H26 -167°; S2-C3-C7-O8 -38°; hydrogen bond O11-H···O8 1.90 Å	1.07
4	C1-S2-C3-C4 -22°; S2-C3-C4-C5 -66°; C3-C4-C5-O6 163°; C4-C5-O6-H26 169°; S2-C3-C7-O8 56°	1.49
5	C1-S2-C3-C4 158°; S2-C3-C4-C5 -66°; C3-C4-C5-O6 -80°; C4-C5-O6-H26 -165°; S2-C3-C7-O8 48°; hydrogen bond O8-H···O6 1.71 Å; hydrogen bond O11-H···O8 1.78 Å	1.89